Deprotonation enthalpies, computed (gas phase, 298.15 K, ±0.5 kcal/mol):

O=CC1CN([N+](=O)[O-])CCO1

ion formed: atom; deprotonation enthalpy (kcal/mol)
O=C[C-]1CN([N+](=O)[O-])CCO1: C; 349.9

NCc1ccc2cccc(Br)c2c1

[NH-]Cc1ccc2cccc(Br)c2c1: N; 383.8

CC(C)C1CCCN1

CC(C)C1CCC[N-]1: N; 386.8

CC(=O)OCCO

[CH2-]C(=O)OCCO: C; 361.4
CC(=O)OCC[O-]: O; 368.3

O=C1OCCC1CCO

O=C1OCC[C-]1CCO: C; 358.2
O=C1OCCC1CC[O-]: O; 366.9